**Calculated reaction energies (gas phase, 298.15 K, ±0.02 eV)**

| reaction | type | heat of reaction (eV) | Gibbs energy of reaction (eV) |
| --- | --- | --- | --- |
| FCCCCCl + O -> OCCCCF + Cl | exchange of chlorine for hydroxyl | 0.282 | 0.329 |